Geometry (calculated, gas phase, Å, at the energy minimum)

**CCc1noc(Cl)n1, C4H5ClN2O**

13
CCc1noc(Cl)n1
H -1.7248 -0.8724 1.1290
H -1.7596 -2.3001 0.0925
H 0.4110 -1.6544 -0.9240
Cl 0.9102 3.7097 -1.1086
H 0.5974 -1.7728 0.8234
C -1.4109 -1.2724 0.1660
C 0.6070 0.1828 0.0667
H -1.8879 -0.6892 -0.6187
C 0.8841 2.1636 -0.4380
N 0.2391 1.1343 -0.8667
O 1.6114 1.9713 0.6573
C 0.1077 -1.2157 0.0271
N 1.4153 0.6155 0.9941

Rotational constants (GHz): 4.657, 0.978, 0.847

**O=C(O)N([SiH3])c1ccncc1, C6H8N2O2Si**

19
O=C(O)N([SiH3])c1ccncc1
C 0.3331 -0.0811 0.0906
O -3.1745 0.4944 0.2648
N 3.0006 -0.6728 0.7197
C 2.3737 -1.2632 -0.2990
N -1.0046 0.2294 -0.2737
H -2.4565 -0.2867 -2.4534
O -1.7224 -0.1500 1.8617
H -2.5521 -0.1411 2.3523
H 2.8090 0.6912 2.2449
H 2.9526 -1.9830 -0.8628
H 0.5972 -1.5320 -1.4787
Si -1.5194 0.6994 -1.9010
C -2.0453 0.2143 0.6110
H -2.1017 2.0460 -1.8805
C 1.0538 -1.0099 -0.6502
C 2.2918 0.2147 1.4225
H -0.2658 0.6960 -2.6727
C 0.9728 0.5507 1.1512
H 0.4579 1.2834 1.7532

Rotational constants (GHz): 1.810, 0.684, 0.546

**COC[C@@H](S)Cl, C3H7ClOS**

13
COC[C@@H](S)Cl
H -2.2081 -0.5604 -0.3963
H 0.7909 -1.2180 -0.0213
C -0.2564 -0.3115 -1.6380
H -0.3127 1.0256 2.5509
H 1.2717 1.1475 1.7566
O -0.3005 0.4054 0.6310
S -1.7920 -1.2284 -1.4782
H 1.4193 0.3811 -0.5021
C 0.3711 0.5373 1.8642
Cl -0.4877 1.3257 -2.3361
H 0.3436 -0.8580 -2.3606
H 0.6515 -0.4407 2.2655
C 0.5092 -0.2057 -0.3357

Rotational constants (GHz): 2.748, 1.628, 1.158

**CC#C[C@@H](O)CC1CC1, C8H12O**

21
CC#C[C@@H](O)CC1CC1
C 0.4799 -2.1182 -2.0398
H 2.3490 -0.9650 -1.7019
C 0.5442 -1.1579 0.3645
H -0.2149 -2.2789 -2.8495
H -3.0532 2.4204 2.0781
H 1.4282 -1.7898 0.4731
H -0.6562 -0.3814 -1.2991
H -3.0851 2.5107 0.3183
H -0.2749 -1.6436 0.8969
H 1.2264 -0.2172 -2.9251
H -2.1629 3.6952 1.2439
C -1.2862 1.7789 1.1317
H 1.2364 0.6513 2.8989
C -0.3246 1.0508 1.0808
O 1.2849 -0.1499 2.3738
H 1.6485 0.6686 0.5077
C 1.3415 -0.8842 -2.0848
C 0.2170 -0.9857 -1.0922
C -2.4572 2.6485 1.1965
H 0.9142 -3.0170 -1.6272
C 0.8451 0.1646 1.0554

Rotational constants (GHz): 2.259, 0.874, 0.685

**FC(F)(F)c1ccc([C@@H]2C[C@@H]2S)cc1, C10H9F3S**

23
FC(F)(F)c1ccc([C@@H]2C[C@@H]2S)cc1
H 2.7977 0.9805 0.4930
H -4.0214 0.7321 0.3160
C 3.2556 -1.6699 0.4249
C -3.0938 0.4914 -0.1796
C -0.4753 -1.0589 0.3380
S -1.6748 1.1215 -2.5062
H -1.3865 -1.6381 0.2969
H -2.8529 2.5629 -0.9266
C 1.9260 -0.9798 0.3939
C -0.5395 0.3298 0.3838
H -1.9411 1.7806 1.1722
C -2.4019 1.5821 -0.9516
H -0.5181 1.7807 -2.3598
C -1.8249 1.0760 0.3584
C 0.6539 1.0550 0.4504
F 3.7523 -1.7378 1.6699
H 0.6158 2.1359 0.4901
H -3.0447 -0.4977 -0.6100
F 3.1856 -2.9230 -0.0339
C 1.8804 0.4104 0.4541
F 4.1665 -1.0242 -0.3146
H 0.7903 -2.7937 0.2983
C 0.7508 -1.7155 0.3423

Rotational constants (GHz): 1.466, 0.279, 0.271